**Reaction energies, calculated (gas phase, 298.15 K, machine-learned potential, ±2 kJ/mol)**

| reaction | heat of reaction (kJ/mol) | Gibbs energy of reaction (kJ/mol) |
| --- | --- | --- |
| CCCC=NCN + chlorine, ClCl = CC(Cl)CC=NCN + hydrogen chloride, Cl | -129.5 | -126.3 |
| CCCC=NCN + chlorine, ClCl = CCC(Cl)C=NCN + hydrogen chloride, Cl | -124.9 | -121.5 |